**Tautomeric equilibria, calculated (gas phase, 298.15 K, ±0.5 kcal/mol)**

tautomer A,tautomer B,ΔH (A to B) (kcal/mol),ΔG (A to B) (kcal/mol)
O=NCc1ccc(Br)cc1,ON=Cc1ccc(Br)cc1,-18.4,-18.0
N=CCC=Cc1ccc(F)cc1,NC=CC=Cc1ccc(F)cc1,-4.4,-4.3